Reaction energies, computed (gas phase, 298.15 K, ±3 kJ/mol):

reaction: heat of reaction (kJ/mol)
NC(=O)c1cccnc1C(=O)O + C (methane) ⇌ Cc1cccnc1C(=O)O + NC=O (formamide): 23.5